# Computed conformers (isolated molecules, atoms numbered as in the SMILES, hydrogens last, machine-learned potential, ±0.4 kJ/mol)

## N#C[C@@H]1CCC[C@H]([C@@H](O)C2CCCC2)C1

| conformer | shape | relative energy (kJ/mol) |
| --- | --- | --- |
| 1 | C6-C7-C8-O9 -62°; C7-C8-O9-H25 -71°; C7-C8-C10-C11 172°; C2 on C3 equatorial; C8 on C7 equatorial | 0.0 |
| 2 | C6-C7-C8-O9 59°; C7-C8-O9-H25 -69°; C7-C8-C10-C11 -61°; C2 on C3 equatorial; C8 on C7 equatorial | 1.9 |
| 3 | C6-C7-C8-O9 156°; C7-C8-O9-H25 176°; C7-C8-C10-C11 -180°; C2 on C3 equatorial; C8 on C7 equatorial | 4.5 |
| 4 | C6-C7-C8-O9 -67°; C7-C8-O9-H25 74°; C7-C8-C10-C11 -83°; C2 on C3 equatorial; C8 on C7 equatorial | 6.7 |
| 5 | C6-C7-C8-O9 59°; C7-C8-O9-H25 67°; C7-C8-C10-C11 -161°; C2 on C3 equatorial; C8 on C7 equatorial | 8.6 |

## CC(C)(C)[C@@H]1C[C@@H](CO)OC1=O

| conformer | shape | relative energy (kJ/mol) |
| --- | --- | --- |
| 1 | C1-C2-C5-C6 -170°; C6-C7-C8-O9 55°; C7-C8-O9-H28 76° | 0.0 |
| 2 | C1-C2-C5-C6 177°; C6-C7-C8-O9 57°; C7-C8-O9-H28 64° | 0.2 |
| 3 | C1-C2-C5-C6 -52°; C6-C7-C8-O9 47°; C7-C8-O9-H28 162° | 3.8 |
| 4 | C1-C2-C5-C6 -170°; C6-C7-C8-O9 -68°; C7-C8-O9-H28 -173° | 6.5 |
| 5 | C1-C2-C5-C6 56°; C6-C7-C8-O9 -64°; C7-C8-O9-H28 -175° | 9.3 |

## CC(C)(C)[C@@H]1C[C@H](CO)OC1=O

| conformer | shape | relative energy (kJ/mol) |
| --- | --- | --- |
| 1 | C1-C2-C5-C6 -51°; C6-C7-C8-O9 -57°; C7-C8-O9-H28 -63° | 0.0 |
| 2 | C1-C2-C5-C6 69°; C6-C7-C8-O9 -179°; C7-C8-O9-H28 58° | 2.2 |
| 3 | C1-C2-C5-C6 69°; C6-C7-C8-O9 64°; C7-C8-O9-H28 177° | 9.3 |